Geometry, computed (gas phase, Å, at the energy minimum)

c1cc(/N=N/[C@]23CCO[C@@H]2O[C@@H]2CCC[C@@H]2C3)ccn1, C15H19N3O2

39
c1cc(/N=N/[C@]23CCO[C@@H]2O[C@@H]2CCC[C@@H]2C3)ccn1 C15H19N3O2
C 2.34 1.98 4.06
C 1.69 0.84 3.60
C 1.42 0.76 2.24
N 0.77 -0.43 1.77
N 0.10 -0.22 0.74
C -0.54 -1.42 0.18
C -0.28 -2.70 0.97
C 1.14 -3.09 0.49
O 1.47 -2.25 -0.63
C 0.25 -1.77 -1.09
O 0.42 -0.68 -1.93
C -0.85 -0.35 -2.51
C -0.69 0.97 -3.27
C -1.59 1.99 -2.56
C -1.80 1.41 -1.16
C -1.95 -0.09 -1.45
C -1.95 -1.05 -0.25
C 1.83 1.78 1.40
C 2.49 2.86 1.97
N 2.74 2.98 3.27
H 2.56 2.09 5.12
H 1.40 0.05 4.27
H -0.32 -2.55 2.04
H -1.01 -3.45 0.68
H 1.18 -4.14 0.18
H 1.89 -2.91 1.25
H -0.31 -2.56 -1.62
H -1.14 -1.18 -3.17
H -0.93 0.86 -4.32
H 0.36 1.26 -3.19
H -1.16 2.99 -2.54
H -2.56 2.06 -3.07
H -0.92 1.58 -0.54
H -2.67 1.81 -0.65
H -2.90 -0.22 -1.98
H -2.52 -0.62 0.58
H -2.46 -1.98 -0.53
H 1.66 1.72 0.33
H 2.83 3.68 1.34

Rotational constants (GHz): 0.523, 0.259, 0.204

c1cc(/N=N/[C@H]2C[C@H]3CCC[C@@H]3[C@H]3SCNC[C@H]32)c[nH]1, C15H22N4S

42
c1cc(/N=N/[C@H]2C[C@H]3CCC[C@@H]3[C@H]3SCNC[C@H]32)c[nH]1 C15H22N4S
C 0.32 5.69 1.69
C 0.65 4.36 1.72
C -0.47 3.66 1.17
N -0.66 2.28 0.96
N 0.30 1.58 1.32
C 0.11 0.14 1.08
C -1.24 -0.28 0.50
C -1.25 -1.79 0.37
C -2.46 -2.45 -0.28
C -1.95 -3.85 -0.69
C -0.41 -3.79 -0.60
C -0.10 -2.30 -0.49
C 1.24 -1.89 0.10
S 2.68 -2.53 -0.81
C 2.61 -1.38 -2.22
N 2.60 0.02 -1.87
C 1.45 0.39 -1.07
C 1.32 -0.36 0.27
C -1.43 4.58 0.84
N -0.94 5.81 1.16
H 0.87 6.56 2.00
H 1.57 3.93 2.07
H 0.20 -0.31 2.08
H -1.39 0.19 -0.48
H -2.04 0.08 1.14
H -1.12 -2.22 1.37
H -2.75 -1.87 -1.16
H -3.32 -2.49 0.38
H -2.27 -4.09 -1.71
H -2.35 -4.62 -0.04
H 0.09 -4.27 -1.44
H -0.06 -4.29 0.31
H -0.21 -1.85 -1.49
H 1.33 -2.35 1.09
H 1.71 -1.59 -2.81
H 3.48 -1.61 -2.83
H 3.45 0.24 -1.37
H 0.56 0.24 -1.68
H 1.51 1.46 -0.86
H 2.22 -0.13 0.85
H -2.41 4.44 0.41
H -1.43 6.68 1.02

Rotational constants (GHz): 0.559, 0.170, 0.140

c1cc(/N=N/[C@H]2C[C@H]3CCC[C@@H]3[C@H]3SCNC[C@@H]32)c[nH]1, C15H22N4S

42
c1cc(/N=N/[C@H]2C[C@H]3CCC[C@@H]3[C@H]3SCNC[C@@H]32)c[nH]1 C15H22N4S
C 0.77 -0.97 5.76
C 0.26 -0.79 4.51
C 1.38 -0.76 3.62
N 1.44 -0.59 2.23
N 0.33 -0.44 1.69
C 0.42 -0.28 0.24
C -0.14 -1.55 -0.41
C -0.19 -1.36 -1.91
C -0.83 -2.46 -2.75
C -1.13 -1.77 -4.10
C -1.07 -0.24 -3.82
C -1.01 -0.14 -2.30
C -0.43 1.11 -1.69
S -1.42 2.56 -2.17
C -0.49 3.78 -1.18
N -0.39 3.48 0.22
C 0.28 2.21 0.49
C -0.36 0.98 -0.16
C 2.52 -0.92 4.38
N 2.14 -1.05 5.68
H 0.27 -1.06 6.72
H -0.77 -0.70 4.23
H 1.48 -0.17 -0.04
H -1.15 -1.72 -0.03
H 0.47 -2.40 -0.12
H 0.83 -1.20 -2.28
H -0.20 -3.34 -2.86
H -1.76 -2.78 -2.27
H -0.39 -2.04 -4.86
H -2.11 -2.06 -4.49
H -1.92 0.30 -4.25
H -0.17 0.19 -4.25
H -2.02 -0.28 -1.89
H 0.59 1.26 -2.08
H -0.99 4.73 -1.33
H 0.52 3.85 -1.59
H -1.32 3.47 0.63
H 1.31 2.31 0.14
H 0.32 2.08 1.57
H -1.38 0.87 0.21
H 3.55 -0.95 4.07
H 2.76 -1.17 6.45

Rotational constants (GHz): 0.513, 0.167, 0.132

c1cc(/N=N/[C@H]2CC[C@H]3CCCC[C@@H]3C2)no1, C13H19N3O

36
c1cc(/N=N/[C@H]2CC[C@H]3CCCC[C@@H]3C2)no1 C13H19N3O
C 1.83 -5.05 3.51
C 1.70 -4.12 2.53
C 0.97 -3.09 3.18
N 0.52 -1.84 2.70
N 0.84 -1.66 1.51
C 0.40 -0.37 0.99
C 1.61 0.39 0.47
C 1.19 1.79 0.03
C -0.22 1.83 -0.60
C -0.32 2.96 -1.62
C -1.67 3.00 -2.32
C -1.98 1.66 -2.97
C -1.92 0.54 -1.94
C -0.58 0.48 -1.22
C -0.59 -0.63 -0.16
N 0.69 -3.38 4.43
O 1.24 -4.63 4.65
H 2.30 -6.01 3.56
H 2.05 -4.14 1.52
H -0.07 0.19 1.80
H 2.03 -0.17 -0.37
H 2.38 0.44 1.24
H 1.22 2.47 0.88
H 1.91 2.17 -0.70
H -0.95 2.03 0.19
H 0.46 2.81 -2.38
H -0.10 3.91 -1.14
H -1.70 3.80 -3.06
H -2.45 3.23 -1.58
H -1.25 1.47 -3.76
H -2.96 1.68 -3.45
H -2.71 0.70 -1.19
H -2.13 -0.43 -2.41
H 0.19 0.25 -1.97
H -1.59 -0.73 0.26
H -0.34 -1.58 -0.62

Rotational constants (GHz): 1.603, 0.167, 0.160